**Geometry of CO[C@H]1N[C@H]1/C(Br)=C/[C@@H]1[C@@H]2[C@@H](CN[C@H]1Cl)C[C@H]2C(F)(F)F, C13H17BrClF3N2O (computed, gas phase, Å, at the energy minimum)**

38
C13H17BrClF3N2O
H 2.64 -1.83 2.86
C 1.07 -2.50 0.12
H -1.20 1.34 -0.46
C -1.99 -0.20 -3.18
C 1.56 0.12 2.38
C 0.87 -0.05 1.04
Cl 2.34 3.23 1.53
H -0.02 0.43 3.82
H -3.47 -1.23 -1.33
H 0.85 -1.92 2.80
H -2.49 -2.72 -1.26
F -0.19 -2.75 0.52
H -3.41 -2.34 -2.73
H 2.54 0.56 2.21
C -1.16 1.02 -3.09
F 1.77 -3.63 0.32
N -2.52 0.99 -2.52
H 2.66 -1.16 0.43
H -2.42 -0.47 -4.15
F 1.02 -2.28 -1.19
H -1.00 1.57 -4.01
Br 1.65 0.86 -2.96
N 0.06 1.97 2.42
C 0.70 2.38 1.23
C -0.17 1.25 -0.81
H 1.88 1.35 -0.26
H -3.16 1.49 -3.12
H -0.27 2.77 2.95
C 0.91 1.23 0.21
H 0.12 3.18 0.78
C 1.68 -1.35 0.86
H -0.17 -0.33 1.22
O -1.68 -1.25 -2.37
H 1.38 1.50 4.04
C -2.84 -1.92 -1.90
C 0.75 1.00 3.30
C -0.04 1.10 -2.13
C 1.74 -1.42 2.41

Rotational constants (GHz): 0.252, 0.195, 0.153